Bonds broken and formed, calculated (isolated molecules, 298.15 K, bond dissociation enthalpies in kcal/mol, machine-learned potential, ±0.5 kcal/mol)

CN(CCO)C(=O)C[N+](=O)[O-] + [H][H] (hydrogen) → CNC(=O)C[N+](=O)[O-] + CCO (ethanol); broken N-C in CN(CCO)C(=O)C[N+](=O)[O-] 93.0, H-H in [H][H] (hydrogen) 104.1; formed N-H in CNC(=O)C[N+](=O)[O-] 110.1, C-H in CCO (ethanol) 101.9; ΔH 197.1 - 212.0 = -14.9 kcal/mol

CC(C)(C)c1cc(C=O)on1 + CCl (chloromethane) → CC=O (acetaldehyde) + CC(C)(C)c1cc(Cl)on1; broken C-C in CC(C)(C)c1cc(C=O)on1 102.0, C-Cl in CCl (chloromethane) 83.6; formed C-C in CC=O (acetaldehyde) 84.4, C-Cl in CC(C)(C)c1cc(Cl)on1 99.3; ΔH 185.6 - 183.7 = 1.9 kcal/mol